## Computed conformers (gas phase, atoms numbered as in the SMILES, hydrogens last, machine-learned potential, ±0.1 kcal/mol)

### O=S(=O)(O)OCS

conformer  shape                                                                      energy above the lowest (kcal/mol)
1          O1-S2-O4-H8 -175°; O1-S2-O5-C6 -161°; S2-O5-C6-S7 -68°; O5-C6-S7-H11 -71°  0.00
2          O1-S2-O4-H8 29°; O1-S2-O5-C6 173°; S2-O5-C6-S7 175°; O5-C6-S7-H11 76°      2.19
3          O1-S2-O4-H8 160°; O1-S2-O5-C6 38°; S2-O5-C6-S7 -178°; O5-C6-S7-H11 -77°    2.39
4          O1-S2-O4-H8 160°; O1-S2-O5-C6 41°; S2-O5-C6-S7 -142°; O5-C6-S7-H11 78°     2.66
5          O1-S2-O4-H8 -30°; O1-S2-O5-C6 -65°; S2-O5-C6-S7 177°; O5-C6-S7-H11 76°     3.49

### OCC[C@@H]1CCCCC[C@@H]1NO

conformer  shape                                                                                                                              energy above the lowest (kcal/mol)
1          H13-O1-C2-C3 66°; O1-C2-C3-C4 -81°; C2-C3-C4-C5 -163°; C9-C10-N11-O12 167°; C10-N11-O12-H31 -51°                                   0.00
2          H13-O1-C2-C3 179°; O1-C2-C3-C4 57°; C2-C3-C4-C5 -177°; C9-C10-N11-O12 67°; C10-N11-O12-H31 -122°                                   0.00
3          H13-O1-C2-C3 172°; O1-C2-C3-C4 45°; C2-C3-C4-C5 -165°; C9-C10-N11-O12 76°; C10-N11-O12-H31 -128°                                   0.20
4          H13-O1-C2-C3 166°; O1-C2-C3-C4 49°; C2-C3-C4-C5 -170°; C9-C10-N11-O12 167°; C10-N11-O12-H31 100°; hydrogen bond O12-H···O1 1.98 Å  0.31
5          H13-O1-C2-C3 -177°; O1-C2-C3-C4 -171°; C2-C3-C4-C5 -52°; C9-C10-N11-O12 165°; C10-N11-O12-H31 125°                                 1.09

### CCO[C@@]1(C)CCCC[C@H]1NC(=O)c1cc[nH]n1

conformer  shape                                                                                                                                                            energy above the lowest (kcal/mol)
1          C1-C2-O3-C4 177°; C2-O3-C4-C5 -62°; C9-C10-N11-C12 -126°; C10-N11-C12-O13 3°; N11-C12-C14-C15 -179°; O3 on C4 axial; C5 on C4 equatorial; N11 on C10 equatorial  0.00
2          C1-C2-O3-C4 171°; C2-O3-C4-C5 -71°; C9-C10-N11-C12 -71°; C10-N11-C12-O13 11°; N11-C12-C14-C15 -177°; O3 on C4 equatorial; C5 on C4 axial; N11 on C10 axial       3.49
3          C1-C2-O3-C4 -177°; C2-O3-C4-C5 -57°; C9-C10-N11-C12 -130°; C10-N11-C12-O13 6°; N11-C12-C14-C15 -22°; O3 on C4 axial; C5 on C4 equatorial; N11 on C10 equatorial  5.47
4          C1-C2-O3-C4 115°; C2-O3-C4-C5 -57°; C9-C10-N11-C12 -130°; C10-N11-C12-O13 6°; N11-C12-C14-C15 -23°; O3 on C4 axial; C5 on C4 equatorial; N11 on C10 equatorial   6.86

### C#C[C@@]12CC[C@@H](B(O)O)[C@@H]1N(C)CC[C@@H](N)[C@]2(C)C(O)O

conformer  shape                                                                                                                                  energy above the lowest (kcal/mol)
1          C5-C6-B7-O8 -24°; C6-B7-O8-H28 9°; C6-B7-O9-H29 175°; C14-C15-N16-H39 -27°; C15-C17-C19-O20 -45°; hydrogen bond O21-H···N16 1.94 Å     0.00
2          C5-C6-B7-O8 -11°; C6-B7-O8-H28 7°; C6-B7-O9-H29 -1°; C14-C15-N16-H39 80°; C15-C17-C19-O20 86°; hydrogen bond O21-H···N16 1.89 Å        2.56
3          C5-C6-B7-O8 -25°; C6-B7-O8-H28 -175°; C6-B7-O9-H29 177°; C14-C15-N16-H39 -27°; C15-C17-C19-O20 -45°; hydrogen bond O21-H···N16 1.93 Å  3.12
4          C5-C6-B7-O8 67°; C6-B7-O8-H28 1°; C6-B7-O9-H29 179°; C14-C15-N16-H39 72°; C15-C17-C19-O20 81°                                          5.58
5          C5-C6-B7-O8 160°; C6-B7-O8-H28 177°; C6-B7-O9-H29 -176°; C14-C15-N16-H39 70°; C15-C17-C19-O20 78°; hydrogen bond N16-H···O21 2.20 Å    9.52

### C#C[C@@]12CC[C@@H](B(O)O)[C@H]1N(C)CC[C@@H](N)[C@@]2(C)C(O)O

conformer  shape                                                                                                                                                                 energy above the lowest (kcal/mol)
1          C5-C6-B7-O8 134°; C6-B7-O8-H28 -6°; C6-B7-O9-H29 -179°; C14-C15-N16-H39 -65°; C15-C17-C19-O20 48°; hydrogen bond O8-H···N11 1.99 Å; hydrogen bond N16-H···O20 2.30 Å  0.00
2          C5-C6-B7-O8 -133°; C6-B7-O8-H28 180°; C6-B7-O9-H29 13°; C14-C15-N16-H39 69°; C15-C17-C19-O20 -156°; hydrogen bond O21-H···N16 2.02 Å                                  1.14
3          C5-C6-B7-O8 -145°; C6-B7-O8-H28 -2°; C6-B7-O9-H29 -179°; C14-C15-N16-H39 -72°; C15-C17-C19-O20 70°; hydrogen bond O20-H···N16 1.89 Å                                  4.61
4          C5-C6-B7-O8 30°; C6-B7-O8-H28 179°; C6-B7-O9-H29 180°; C14-C15-N16-H39 72°; C15-C17-C19-O20 -38°; hydrogen bond O20-H···N16 2.01 Å                                    6.66
5          C5-C6-B7-O8 109°; C6-B7-O8-H28 9°; C6-B7-O9-H29 -2°; C14-C15-N16-H39 89°; C15-C17-C19-O20 81°; hydrogen bond O8-H···N11 1.83 Å                                        8.04

### C#C[C@@]12CC[C@H](B(O)O)[C@@H]1N(C)CC[C@@H](N)[C@@]2(C)C(O)O

conformer  shape                                                                                                                                                              energy above the lowest (kcal/mol)
1          C5-C6-B7-O8 50°; C6-B7-O8-H28 -1°; C6-B7-O9-H29 11°; C14-C15-N16-H39 -60°; C15-C17-C19-O20 74°; hydrogen bond O9-H···N11 1.94 Å; hydrogen bond N16-H···O21 2.26 Å  0.00
2          C5-C6-B7-O8 -180°; C6-B7-O8-H28 3°; C6-B7-O9-H29 175°; C14-C15-N16-H39 66°; C15-C17-C19-O20 175°                                                                   1.38
3          C5-C6-B7-O8 -180°; C6-B7-O8-H28 -177°; C6-B7-O9-H29 176°; C14-C15-N16-H39 -174°; C15-C17-C19-O20 177°                                                              3.23
4          C5-C6-B7-O8 -180°; C6-B7-O8-H28 3°; C6-B7-O9-H29 175°; C14-C15-N16-H39 -157°; C15-C17-C19-O20 -59°                                                                 3.56
5          C5-C6-B7-O8 3°; C6-B7-O8-H28 175°; C6-B7-O9-H29 -177°; C14-C15-N16-H39 -174°; C15-C17-C19-O20 -83°; hydrogen bond N16-H···O21 2.07 Å                               5.79